Isomers (computed, isolated molecules, 298.15 K, ±1.3 kJ/mol)

**C16H20BNO3**

isomer: relative enthalpy (kJ/mol)
CO[C@@H]1[C@H](C)[C@@]1(B(O)O)N(C)c1ccc2ccccc2c1: 0.0
CO[C@@H]1[C@@H](C)[C@@]1(B(O)O)N(C)c1ccc2ccccc2c1: 3.0
CO[C@@H]1[C@H](C)[C@]1(B(O)O)N(C)c1ccc2ccccc2c1: 12.8
CO[C@@H]1[C@@H](C)[C@]1(B(O)O)N(C)c1ccc2ccccc2c1: 17.9

**C17H24O3S2**

C#C[C@@H]1CSC[C@](OC)(C(=O)[C@@]23CCCC[C@@H]2CCS3)CO1: 0.0
C#C[C@@H]1CSC[C@@](OC)(C(=O)[C@@]23CCCC[C@@H]2CCS3)CO1: 12.6
C#C[C@@H]1CSC[C@@](OC)(C(=O)[C@]23CCCC[C@H]2CCS3)CO1: 15.2
C#C[C@@H]1CSC[C@](OC)(C(=O)[C@]23CCCC[C@@H]2CCS3)CO1: 19.5